Conformers, computed (gas phase, atoms numbered as in the SMILES, hydrogens last, ±0.1 kcal/mol):

O=C(N[C@H]1COc2nocc21)[C@H]1N[C@@H]2NCCC[C@@H]21:

conformer	shape	relative energy (kcal/mol)
1	O1-C2-N3-C4 -3°; C2-N3-C4-C5 -177°; O1-C2-C12-N13 174°; hydrogen bond N3-H···N13 2.21 Å	0.00
2	O1-C2-N3-C4 3°; C2-N3-C4-C5 71°; O1-C2-C12-N13 176°	1.27
3	O1-C2-N3-C4 7°; C2-N3-C4-C5 -59°; O1-C2-C12-N13 180°; hydrogen bond N3-H···N13 2.20 Å	1.79
4	O1-C2-N3-C4 -3°; C2-N3-C4-C5 -177°; O1-C2-C12-N13 172°; hydrogen bond N3-H···N13 2.21 Å	2.14
5	O1-C2-N3-C4 1°; C2-N3-C4-C5 72°; O1-C2-C12-N13 -10°	4.66

O=C(N[C@H]1CS[C@H](O)[C@@H](Cl)C1)N[C@@H]1CCCCO1:

conformer	shape	relative energy (kcal/mol)
1	O1-C2-N3-C4 13°; C2-N3-C4-C5 72°; S6-C7-O8-H24 54°; O1-C2-N12-C13 13°; C2-N12-C13-C14 -84°	0.00
2	O1-C2-N3-C4 13°; C2-N3-C4-C5 75°; S6-C7-O8-H24 -35°; O1-C2-N12-C13 19°; C2-N12-C13-C14 -155°	0.19
3	O1-C2-N3-C4 14°; C2-N3-C4-C5 74°; S6-C7-O8-H24 175°; O1-C2-N12-C13 12°; C2-N12-C13-C14 -82°	0.74
4	O1-C2-N3-C4 8°; C2-N3-C4-C5 -66°; S6-C7-O8-H24 -171°; O1-C2-N12-C13 158°; C2-N12-C13-C14 -166°; hydrogen bond N3-H···O18 2.08 Å	1.21
5	O1-C2-N3-C4 12°; C2-N3-C4-C5 73°; S6-C7-O8-H24 -34°; O1-C2-N12-C13 13°; C2-N12-C13-C14 -85°	1.41

O=C(N[C@H]1CS[C@@H](O)[C@H](Cl)C1)N[C@@H]1CCCCO1:

conformer	shape	relative energy (kcal/mol)
1	O1-C2-N3-C4 -149°; C2-N3-C4-C5 60°; S6-C7-O8-H24 -45°; O1-C2-N12-C13 29°; C2-N12-C13-C14 -158°; N3 on C4 equatorial; O8 on C7 axial; Cl10 on C9 axial; N12 on C13 equatorial	0.00
2	O1-C2-N3-C4 11°; C2-N3-C4-C5 70°; S6-C7-O8-H24 -45°; O1-C2-N12-C13 13°; C2-N12-C13-C14 -84°; N3 on C4 equatorial; O8 on C7 axial; Cl10 on C9 axial; N12 on C13 equatorial	0.40
3	O1-C2-N3-C4 7°; C2-N3-C4-C5 -67°; S6-C7-O8-H24 -174°; O1-C2-N12-C13 161°; C2-N12-C13-C14 -165°; N3 on C4 equatorial; O8 on C7 axial; Cl10 on C9 axial; N12 on C13 equatorial; hydrogen bond N3-H···O18 2.10 Å	2.46
4	O1-C2-N3-C4 -10°; C2-N3-C4-C5 -87°; S6-C7-O8-H24 52°; O1-C2-N12-C13 154°; C2-N12-C13-C14 -162°; hydrogen bond N3-H···O18 2.06 Å; hydrogen bond O8-H···O1 1.76 Å	3.00
5	O1-C2-N3-C4 -6°; C2-N3-C4-C5 -59°; S6-C7-O8-H24 -40°; O1-C2-N12-C13 -155°; C2-N12-C13-C14 -108°; N3 on C4 equatorial; O8 on C7 axial; Cl10 on C9 axial; N12 on C13 equatorial	3.97